Tautomers, computed (gas phase, 298.15 K, machine-learned potential, ±0.5 kcal/mol)

| tautomer A | tautomer B | ΔH (A to B) (kcal/mol) | ΔG (A to B) (kcal/mol) | B at equilibrium (%) |
| --- | --- | --- | --- | --- |
| C=COC(C=CCOC)C(=O)OC | C=COC(C=CCOC)=C(O)OC | 18.8 | 18.5 | <1 |
| C=CC(=O)CNC(C)=O | CC=C(O)C=NC(C)=O | 7.2 | 7.5 | <1 |
| C=CC(=O)CNC(C)=O | C=CC(O)=CNC(=C)O | 30.9 | 32.5 | <1 |
| C=CC(=O)CNC(C)=O | C=CC(=O)CNC(=C)O | 25.2 | 26.0 | <1 |
| C=CC(=O)CNC(C)=O | C=CC(O)=CN=C(C)O | 15.6 | 16.6 | <1 |
| CCCC(=O)Nc1cccc(N(C)C)c1 | CCCC(O)=Nc1cccc(N(C)C)c1 | 11.0 | 11.2 | <1 |
| CCCC(=O)Nc1cccc(N(C)C)c1 | CCC=C(O)Nc1cccc(N(C)C)c1 | 24.2 | 24.0 | <1 |
| CP(C)CC(=O)ON=Cc1ccccc1 | CP(C)C=C(O)ON=Cc1ccccc1 | 18.6 | 18.5 | <1 |
| CC(CCC=O)N(C)C | CC(CC=CO)N(C)C | 4.0 | 4.9 | <1 |
| O=C1NCC1c1ccc(F)cc1 | OC1=C(c2ccc(F)cc2)CN1 | 26.0 | 25.9 | <1 |
| O=C1NCC1c1ccc(F)cc1 | OC1=NCC1c1ccc(F)cc1 | 15.4 | 15.7 | <1 |